**Calculated proton affinities (isolated molecules, 298.15 K, ±2 kJ/mol)**

NC1CC(C(=O)O)CN1:

ion formed	atom	proton affinity (kJ/mol)
[NH3+]C1CC(C(=O)O)CN1	N	971.6
NC1CC(C(=O)O)C[NH2+]1	N	963.9

NC1CC(F)NCN1:

ion formed	atom	proton affinity (kJ/mol)
NC1CC(F)NC[NH2+]1	N	943.3
[NH3+]C1CC(F)NCN1	N	932.4
NC1CC(F)[NH2+]CN1	N	900.9